**Calculated vibrations (isolated molecules, harmonic)**

Cl[C@H]1CC[C@H]2CSC[C@H]2C1, C8H13ClS:

Vibrational wavenumbers, cm⁻¹: 73, 117, 176, 208, 244, 301, 351, 371, 396, 440, 498, 593, 622, 723, 760, 780, 798, 862, 897, 898, 928, 949, 968, 1008, 1044, 1061, 1091, 1097, 1128, 1147, 1177, 1196, 1215, 1245, 1262, 1276, 1288, 1303, 1326, 1355, 1365, 1373, 1390, 1392, 1401, 1491, 1492, 1497, 1499, 1516, 3024, 3027, 3042, 3044, 3049, 3063, 3067, 3068, 3078, 3097, 3105, 3116, 3120
Zero-point energy: 523 kJ/mol
Entropy at 298.15 K (vibrations below 60 cm^-1 counted as 60): 398.4 J/(mol K)
Rotational constants (GHz): 1.845, 0.601, 0.534

Cl[C@H]1CC[C@H]2CSC[C@@H]2C1, C8H13ClS:

Vibrational wavenumbers, cm⁻¹: 79, 114, 142, 218, 269, 315, 346, 366, 414, 477, 502, 529, 608, 735, 742, 751, 781, 851, 878, 909, 936, 953, 966, 1057, 1062, 1071, 1095, 1109, 1123, 1148, 1164, 1185, 1226, 1237, 1263, 1276, 1301, 1321, 1332, 1349, 1360, 1385, 1394, 1397, 1404, 1476, 1487, 1494, 1497, 1502, 2992, 3014, 3024, 3034, 3040, 3052, 3055, 3087, 3090, 3098, 3106, 3117, 3118
Zero-point energy: 523 kJ/mol
Entropy at 298.15 K (vibrations below 60 cm^-1 counted as 60): 398.2 J/(mol K)
Rotational constants (GHz): 1.981, 0.599, 0.543

Cl[C@H]1CC[C@@H]2CSC[C@@H]2C1, C8H13ClS:

Vibrational wavenumbers, cm⁻¹: 89, 121, 130, 195, 274, 329, 350, 376, 416, 506, 540, 603, 623, 709, 734, 760, 788, 851, 874, 894, 929, 948, 967, 1015, 1046, 1060, 1065, 1088, 1126, 1146, 1176, 1188, 1210, 1238, 1263, 1282, 1296, 1301, 1341, 1352, 1364, 1372, 1388, 1404, 1413, 1481, 1485, 1495, 1497, 1509, 3028, 3033, 3036, 3047, 3056, 3065, 3067, 3087, 3091, 3099, 3107, 3116, 3118
Zero-point energy: 524 kJ/mol
Entropy at 298.15 K (vibrations below 60 cm^-1 counted as 60): 395.7 J/(mol K)
Rotational constants (GHz): 2.079, 0.641, 0.567